Reaction enthalpies from bond strengths (computed, isolated molecules, 298.15 K, bond dissociation enthalpies in kJ/mol, from a machine-learned potential, ±2 kJ/mol):

O=[N+]([O-])c1nnc(Cl)o1 + O (water) → Oc1nnc(Cl)o1 + O=[NH+][O-]
Broken: C-N in O=[N+]([O-])c1nnc(Cl)o1 276.4, O-H in O (water) 496.4
Formed: C-O in Oc1nnc(Cl)o1 513.9, N-H in O=[NH+][O-] 294.5
ΔH = 772.8 - 808.4 = -35.6 kJ/mol

O=[N+]([O-])c1nncc(B(O)O)c1Cl + ClCl (chlorine) → Cl (hydrogen chloride) + O=[N+]([O-])c1nnc(Cl)c(B(O)O)c1Cl
Broken: H-C in O=[N+]([O-])c1nncc(B(O)O)c1Cl 452.4, Cl-Cl in ClCl (chlorine) 242.0
Formed: H-Cl in Cl (hydrogen chloride) 431.1, C-Cl in O=[N+]([O-])c1nnc(Cl)c(B(O)O)c1Cl 388.0
ΔH = 694.4 - 819.1 = -124.7 kJ/mol

O=[N+]([O-])c1nncs1 + N (ammonia) → Nc1nnc([N+](=O)[O-])s1 + [H][H] (hydrogen)
Broken: C-H in O=[N+]([O-])c1nncs1 478.6, N-H in N (ammonia) 448.6
Formed: C-N in Nc1nnc([N+](=O)[O-])s1 461.7, H-H in [H][H] (hydrogen) 435.4
ΔH = 927.2 - 897.1 = 30.1 kJ/mol

O=[N+]([O-])c1noc(Cl)n1 + S (hydrogen sulfide) → O=[N+]([O-])c1noc(S)n1 + Cl (hydrogen chloride)
Broken: C-Cl in O=[N+]([O-])c1noc(Cl)n1 417.8, S-H in S (hydrogen sulfide) 380.5
Formed: C-S in O=[N+]([O-])c1noc(S)n1 403.0, Cl-H in Cl (hydrogen chloride) 431.1
ΔH = 798.3 - 834.1 = -35.8 kJ/mol